## Computed conformers of CN(C)[C@@H]1C[C@@H](O)CCC1=O (gas phase, atoms numbered as in the SMILES, hydrogens last, ±0.1 kcal/mol)

conformer  shape                                  energy above the lowest (kcal/mol)
1          C1-N2-C4-C5 -58°; C5-C6-O7-H22 -179°   0.00
2          C1-N2-C4-C5 -58°; C5-C6-O7-H22 -64°    0.31
3          C1-N2-C4-C5 65°; C5-C6-O7-H22 -59°     0.31
4          C1-N2-C4-C5 -165°; C5-C6-O7-H22 -176°  0.61
5          C1-N2-C4-C5 -73°; C5-C6-O7-H22 -176°   1.67